Electron affinities of radicals (computed, isolated molecules, 298.15 K, ±2 kJ/mol)

radical: anion | electron affinity (kJ/mol)
COCC1CCC([CH]C(C)=O)CC1: COCC1CCC([CH-]C(C)=O)CC1 | 173.5
[CH2]C(=O)CC1CCC(COC)CC1: [CH2-]C(=O)CC1CCC(COC)CC1 | 185.2
O=C([CH]Cl)OCC1CC1: O=C([CH-]Cl)OCC1CC1 | 188.7
C=CCC([O])CN(C)C: C=CCC([O-])CN(C)C | 201.2
CC(=O)[C](O)C(=O)OCN: CC(=O)[C-](O)C(=O)OCN | 214.1
CC#CC(O)[CH]C(C)=O: CC#CC(O)[CH-]C(C)=O | 222.2
[O]c1ccc2c(C(F)(F)F)c[nH]c2c1: [O-]c1ccc2c(C(F)(F)F)c[nH]c2c1 | 230.7
[CH2]C(=O)CC(O)C#CC: [CH2-]C(=O)CC(O)C#CC | 234.4
[CH2]C(=O)C(O)C(=O)OCN: [CH2-]C(=O)C(O)C(=O)OCN | 250.6
CC#CC([O])CC(C)=O: CC#CC([O-])CC(C)=O | 252.6
CC(=O)C([O])C(=O)OCN: CC(=O)C([O-])C(=O)OCN | 266.3
C#Cc1cc([NH])cc(C(N)=O)n1: C#Cc1cc([NH-])cc(C(N)=O)n1 | 271.9
C#Cc1cc(N)cc(C([NH])=O)n1: C#Cc1cc(N)cc(C([NH-])=O)n1 | 285.4
Oc1ccc2c(c1)[N]C=C2C(F)(F)F: Oc1ccc2c(C(F)(F)F)c[n-]c2c1 | 290.3
[O]B(O)C=C(c1ccc(F)cc1)C1CC1: [O-]B(O)C=C(c1ccc(F)cc1)C1CC1 | 320.3
[C]#Cc1cc(N)cc(C(N)=O)n1: [C-]#Cc1cc(N)cc(C(N)=O)n1 | 341.7
CN(C)c1ccc(OS([O])(=O)=O)cc1: CN(C)c1ccc(OS(=O)(=O)[O-])cc1 | 358.6